**Enthalpies of isomers, calculated (gas phase, 298.15 K)**

C14H11ClO (±3 kJ/mol):

isomer: relative enthalpy (kJ/mol)
O=C[C@H](c1ccccc1)c1ccc(Cl)cc1: 0
Clc1ccc(/C=C\Oc2ccccc2)cc1: 49
Clc1ccc(-c2ccc([C@H]3CO3)cc2)cc1: 71
Clc1ccc([C@H]2C=C(c3ccco3)C2)cc1: 154
C=C/C=C(/C(=O)C#CC)c1ccc(Cl)cc1: 228

C11H18OS2 (±3 kJ/mol):

CC(=O)[C@H]1CCC[C@]2(C)[C@@H](S)CS[C@H]12: 0
C1CC[C@H]2S[C@H]3CCS[C@H]3CO[C@@H]2C1: 45
C1C[C@H]2COCS[C@]23CCCS[C@H]3C1: 46
C1CC[C@]23CCO[C@H]2SC[C@H]3CSC1: 77
C1C[C@H]2SCC[C@H]2[C@@H]2COCS[C@H]2C1: 78

C9H12F3NO2 (±3 kJ/mol):

CC(C)(C)[C@H]1C(=O)NC(=O)[C@@H]1C(F)(F)F: 0
C=C[C@H](N/C=C\CC(C)=O)OC(F)(F)F: 233

C13H14BrN3OS (±1.2 kJ/mol):

CNc1cc(/N=C/c2c(Br)ccc(C)c2SC)no1: 0
CNc1cc(/N=C\c2c(Br)ccc(C)c2SC)no1: 2

C15H28NPS2 (±1.2 kJ/mol):

CP(C)[C@H]1C[C@H]2CC[C@H](S[C@@H]3CNCSC3)CC[C@@H]21: 0
CP(C)[C@H]1C[C@H]2CC[C@H](S[C@@H]3CNCSC3)CC[C@H]21: 1
CP(C)[C@H]1C[C@H]2CC[C@@H](S[C@@H]3CNCSC3)CC[C@@H]21: 4
CP(C)[C@H]1C[C@@H]2CC[C@H](S[C@H]3CNCSC3)CC[C@@H]21: 7

C16H28N2O5 (±1.4 kJ/mol):

N#C[C@H]1C[C@H](CCO)[C@H](/C=N\O)[C@@H]([C@@H](CO)CCO)[C@@H](CO)C1: 0
N#C[C@H]1C[C@H](CCO)[C@H](/C=N\O)[C@H]([C@H](CO)CCO)[C@H](CO)C1: 2
N#C[C@H]1C[C@H](CCO)[C@H](/C=N/O)[C@@H]([C@@H](CO)CCO)[C@@H](CO)C1: 6
N#C[C@H]1C[C@H](CCO)[C@H](/C=N/O)[C@H]([C@@H](CO)CCO)[C@H](CO)C1: 19

C6H7F5O3 (±3 kJ/mol):

CC(=O)O[C@H](CC(F)F)OC(F)(F)F: 0
O=C(CC(F)F)C[C@H](O)OC(F)(F)F: 37

C5H10N2O4S (±2 kJ/mol):

NC(=O)[C@H]1OCC[C@@H]1S(N)(=O)=O: 0
CC(=O)CS(=O)(=O)NCC(N)=O: 1
CS(=O)(=O)COC(=N)CC(N)=O: 38
CS(=O)(=O)[C@H](N)C(=O)NCC=O: 45